Computed reaction thermochemistry (isolated molecules, 298.15 K, ±0.02 eV)

reaction: type, reaction enthalpy (eV)
COc1ncc([N+](=O)[O-])c(F)n1 + O (water) -> COc1nccc(F)n1 + O[N+](=O)[O-] (nitric acid): reverse of the nitration of the aromatic ring with nitric acid, 0.907
CCN (ethylamine) + CCS -> CC(S)CN + C (methane): reverse of the exchange of groups with methane, -0.254
OC1CCOC1Cl + Cl (hydrogen chloride) -> OC1CCOC1 + ClCl (chlorine): reverse of the chlorination of a saturated carbon, 1.509
CN(C=[N+]=[N-])CCl + Cl (hydrogen chloride) -> CN(C)C=[N+]=[N-] + ClCl (chlorine): reverse of the chlorination of a saturated carbon, 1.447